Conformers, computed (isolated molecules, atoms numbered as in the SMILES, hydrogens last, machine-learned potential, ±0.004 eV)

**COc1ccc(C[C@H](O)[C@@H](O)NC(C)=O)cc1**

| conformer | shape | energy above the lowest (eV) |
| --- | --- | --- |
| 1 | C1-O2-C3-C4 1°; C5-C6-C7-C8 66°; C6-C7-C8-O9 -170°; C7-C8-O9-H26 -166°; C7-C8-C10-O11 170°; hydrogen bond O9-H···O11 2.09 Å; hydrogen bond O11-H···O15 2.10 Å | 0.000 |
| 2 | C1-O2-C3-C4 -180°; C5-C6-C7-C8 -80°; C6-C7-C8-O9 -59°; C7-C8-O9-H26 52°; C7-C8-C10-O11 -51°; hydrogen bond O11-H···O15 2.00 Å | 0.022 |
| 3 | C1-O2-C3-C4 0°; C5-C6-C7-C8 -81°; C6-C7-C8-O9 -60°; C7-C8-O9-H26 53°; C7-C8-C10-O11 -52°; hydrogen bond O11-H···O15 2.00 Å | 0.025 |
| 4 | C1-O2-C3-C4 1°; C5-C6-C7-C8 -76°; C6-C7-C8-O9 69°; C7-C8-O9-H26 -166°; C7-C8-C10-O11 174°; hydrogen bond O9-H···O11 2.13 Å; hydrogen bond O11-H···O15 2.21 Å | 0.056 |

**C1CSC[C@H](C[C@H]2CC[C@H]3SCCC[C@@H]23)C1**

| conformer | shape | energy above the lowest (eV) |
| --- | --- | --- |
| 1 | C4-C5-C6-C7 64°; C5-C6-C7-C8 60°; C6 on C5 equatorial; C9 on C10 axial; C7 on C15 equatorial | 0.000 |
| 2 | C4-C5-C6-C7 175°; C5-C6-C7-C8 -180°; C6 on C5 axial; C9 on C10 axial; C7 on C15 equatorial | 0.035 |
| 3 | C4-C5-C6-C7 62°; C5-C6-C7-C8 60°; C6 on C5 axial; C9 on C10 axial; C7 on C15 equatorial | 0.041 |
| 4 | C4-C5-C6-C7 163°; C5-C6-C7-C8 76°; C6 on C5 equatorial; C9 on C10 axial; C7 on C15 equatorial | 0.071 |
| 5 | C4-C5-C6-C7 -51°; C5-C6-C7-C8 168°; C6 on C5 equatorial; C9 on C10 axial; C7 on C15 equatorial | 0.091 |

**C1CSC[C@H](C[C@H]2CC[C@@H]3SCCC[C@@H]23)C1**

| conformer | shape | energy above the lowest (eV) |
| --- | --- | --- |
| 1 | C4-C5-C6-C7 61°; C5-C6-C7-C8 61°; C6 on C5 equatorial; C9 on C10 equatorial; C7 on C15 equatorial | 0.000 |
| 2 | C4-C5-C6-C7 171°; C5-C6-C7-C8 160°; C6 on C5 equatorial; C9 on C10 equatorial; C7 on C15 equatorial | 0.068 |
| 3 | C4-C5-C6-C7 175°; C5-C6-C7-C8 83°; C6 on C5 equatorial; C9 on C10 equatorial; C7 on C15 equatorial | 0.080 |
| 4 | C4-C5-C6-C7 -56°; C5-C6-C7-C8 96°; C6 on C5 equatorial; C9 on C10 equatorial; C7 on C15 equatorial | 0.121 |
| 5 | C4-C5-C6-C7 69°; C5-C6-C7-C8 -66°; C6 on C5 equatorial; C9 on C10 equatorial; C7 on C15 equatorial | 0.138 |

**O=C(CC(=O)c1cccs1)c1ccc(Cl)cc1**

| conformer | shape | energy above the lowest (eV) |
| --- | --- | --- |
| 1 | O1-C2-C3-C4 -107°; C2-C3-C4-O5 -110°; C3-C4-C6-C7 -1°; O1-C2-C11-C12 -3° | 0.000 |
| 2 | O1-C2-C3-C4 -105°; C2-C3-C4-O5 -108°; C3-C4-C6-C7 0°; O1-C2-C11-C12 177° | 0.001 |
| 3 | O1-C2-C3-C4 -109°; C2-C3-C4-O5 -111°; C3-C4-C6-C7 1°; O1-C2-C11-C12 0° | 0.001 |

**CSCC(=O)CSC**

| conformer | shape | energy above the lowest (eV) |
| --- | --- | --- |
| 1 | C1-S2-C3-C4 68°; S2-C3-C4-O5 -98°; C3-C4-C6-S7 82°; C4-C6-S7-C8 68° | 0.000 |
| 2 | C1-S2-C3-C4 74°; S2-C3-C4-O5 -76°; C3-C4-C6-S7 -55°; C4-C6-S7-C8 -66° | 0.078 |
| 3 | C1-S2-C3-C4 70°; S2-C3-C4-O5 -18°; C3-C4-C6-S7 -81°; C4-C6-S7-C8 -64° | 0.110 |
| 4 | C1-S2-C3-C4 61°; S2-C3-C4-O5 -103°; C3-C4-C6-S7 -144°; C4-C6-S7-C8 -74° | 0.114 |
| 5 | C1-S2-C3-C4 168°; S2-C3-C4-O5 108°; C3-C4-C6-S7 -81°; C4-C6-S7-C8 -69° | 0.130 |

18
CSCC(=O)CSC conformer 1, 0.000 eV
C 1.935 2.360 -0.850
S 0.378 2.611 0.020
C -0.551 1.192 -0.613
C 0.076 -0.063 -0.064
O 0.867 -0.715 -0.716
C -0.321 -0.475 1.330
S -1.893 -1.367 1.229
C -1.342 -2.848 0.363
H 1.786 2.432 -1.925
H 2.375 1.397 -0.604
H 2.599 3.157 -0.525
H -0.529 1.181 -1.701
H -1.573 1.312 -0.259
H 0.445 -1.110 1.770
H -0.501 0.391 1.964
H -0.619 -3.393 0.965
H -0.907 -2.601 -0.602
H -2.226 -3.463 0.216

18
CSCC(=O)CSC conformer 2, 0.078 eV
C 0.402 -1.112 -2.449
S -0.860 -1.249 -1.170
C 0.198 -1.536 0.271
C 0.897 -0.261 0.688
O 1.842 0.170 0.063
C 0.381 0.463 1.912
S -1.372 0.878 1.831
C -1.328 2.056 0.471
H 0.970 -2.037 -2.524
H 1.072 -0.282 -2.246
H -0.127 -0.940 -3.384
H 0.943 -2.291 0.022
H -0.459 -1.905 1.055
H 0.481 -0.196 2.777
H 0.984 1.355 2.071
H -1.056 1.561 -0.459
H -0.635 2.865 0.693
H -2.333 2.461 0.380

18
CSCC(=O)CSC conformer 3, 0.110 eV
C -1.059 -2.618 1.499
S -1.120 -0.902 2.042
C 0.393 -0.287 1.304
C 0.392 -0.167 -0.209
O -0.408 -0.729 -0.922
C 1.445 0.742 -0.796
S 0.865 2.453 -0.681
C -0.570 2.360 -1.766
H -1.146 -2.679 0.419
H -1.902 -3.122 1.965
H -0.138 -3.090 1.836
H 1.236 -0.928 1.583
H 0.585 0.696 1.735
H 2.373 0.708 -0.225
H 1.632 0.473 -1.834
H -1.309 1.659 -1.387
H -0.270 2.072 -2.771
H -0.997 3.359 -1.790

18
CSCC(=O)CSC conformer 4, 0.114 eV
C 1.339 -0.419 2.472
S 0.370 -1.822 1.890
C -1.095 -0.948 1.286
C -0.679 -0.011 0.178
O -0.566 1.177 0.381
C -0.384 -0.647 -1.168
S 0.951 0.114 -2.099
C 0.150 1.632 -2.647
H 1.610 0.243 1.653
H 2.242 -0.837 2.911
H 0.791 0.135 3.231
H -1.565 -0.384 2.089
H -1.770 -1.722 0.923
H -0.111 -1.692 -1.028
H -1.306 -0.622 -1.756
H 0.862 2.136 -3.296
H -0.092 2.265 -1.800
H -0.747 1.402 -3.220

**C[P@](CC(F)(F)F)[C@@H]1COSC1**

| conformer | shape | energy above the lowest (eV) |
| --- | --- | --- |
| 1 | C1-P2-C3-C4 86°; P2-C3-C4-F5 -58°; C1-P2-C8-C9 -68° | 0.000 |
| 2 | C1-P2-C3-C4 86°; P2-C3-C4-F5 62°; C1-P2-C8-C9 179° | 0.013 |
| 3 | C1-P2-C3-C4 155°; P2-C3-C4-F5 58°; C1-P2-C8-C9 -68° | 0.032 |
| 4 | C1-P2-C3-C4 -174°; P2-C3-C4-F5 -175°; C1-P2-C8-C9 50° | 0.037 |
| 5 | C1-P2-C3-C4 87°; P2-C3-C4-F5 -57°; C1-P2-C8-C9 48° | 0.050 |